Calculated positions (Å), relaxed molecules. Atoms in no particular order

| atom | x (Å) | y (Å) | z (Å) |
| --- | --- | --- | --- |
| C1 | 0.56 | 1.02 | -0.36 |
| H2 | 1.13 | 3.07 | -0.56 |
| H3 | 1.27 | 0.70 | -1.10 |
| C4 | -1.17 | 0.56 | 1.25 |
| H5 | 0.57 | -1.19 | -2.01 |
| C6 | -0.42 | 2.82 | 0.90 |
| C7 | 0.48 | 2.37 | -0.05 |
| H8 | 1.80 | -1.41 | -0.79 |
| H9 | 1.12 | -3.70 | -0.64 |
| C10 | -1.25 | 1.91 | 1.55 |
| C11 | 0.81 | -1.76 | -1.11 |
| C12 | -0.19 | -1.35 | -0.03 |
| N13 | 0.91 | -3.15 | -1.46 |
| H14 | -1.96 | 2.26 | 2.29 |
| H15 | 0.00 | -3.49 | -1.76 |
| H16 | -1.81 | -0.15 | 1.75 |
| H17 | -0.48 | 3.88 | 1.13 |
| C18 | -0.27 | 0.09 | 0.29 |
| S19 | -1.10 | -2.48 | 0.71 |

Bonds of each atom but hydrogen, with their lengths:
C1: H3 1.07, C7 1.39, C18 1.41
C4: C10 1.39, H16 1.08, C18 1.40
C6: C7 1.38, C10 1.39, H17 1.09
C7: C1 1.39, H2 1.08, C6 1.38
C10: C4 1.39, C6 1.39, H14 1.08
C11: H5 1.09, H8 1.10, C12 1.53, N13 1.44
C12: C11 1.53, C18 1.48, S19 1.63
N13: H9 1.01, C11 1.44, H15 1.02
C18: C1 1.41, C4 1.40, C12 1.48
S19: C12 1.63

Double bond: C12=S19
Aromatic bonds: C1:C7, C1:C18, C4:C10, C4:C18, C6:C7, C6:C10

SMILES: NCC(=S)c1ccccc1

Atoms in the order of the SMILES: N13, C11, C12, S19, C18, C4, C10, C6, C7, C1

| atom | x (Å) | y (Å) | z (Å) |
| --- | --- | --- | --- |
| O1 | -2.65 | 4.08 | -1.34 |
| O2 | -1.67 | 4.39 | -3.70 |
| H3 | 2.20 | -2.98 | 0.57 |
| C4 | 1.53 | -2.15 | 0.76 |
| O5 | -3.02 | 2.39 | -3.24 |
| C6 | 0.94 | -1.98 | 2.01 |
| C7 | 0.41 | -0.15 | -0.07 |
| C8 | 0.16 | 0.76 | -1.18 |
| C9 | 1.26 | -1.24 | -0.26 |
| C10 | -0.17 | 0.01 | 1.20 |
| O11 | -0.76 | 2.61 | -2.29 |
| H12 | -1.33 | 5.23 | -3.38 |
| H13 | 2.00 | -4.44 | 3.83 |
| H14 | -1.24 | 2.14 | -0.32 |
| C15 | 1.98 | -3.90 | 2.88 |
| H16 | -0.36 | -0.77 | 3.20 |
| H17 | 1.72 | -1.38 | -1.22 |
| C18 | 0.09 | -0.89 | 2.22 |
| P19 | -2.08 | 3.44 | -2.52 |
| O20 | 1.13 | -2.80 | 3.07 |
| H21 | 1.61 | -4.56 | 2.10 |
| H22 | 0.69 | 0.56 | -2.11 |
| H23 | -0.84 | 0.84 | 1.40 |
| H24 | 2.99 | -3.58 | 2.63 |
| H25 | -3.94 | 2.57 | -3.06 |
| C26 | -0.65 | 1.81 | -1.16 |

Bonds of each atom but hydrogen, with their lengths:
O1: P19 1.46
O2: H12 0.96, P19 1.57
C4: H3 1.08, C6 1.39, C9 1.39
O5: P19 1.58, H25 0.95
C6: C4 1.39, C18 1.40, O20 1.35
C7: C8 1.46, C9 1.40, C10 1.41
C8: C7 1.46, H22 1.09, C26 1.33
C9: C4 1.39, C7 1.40, H17 1.07
C10: C7 1.41, C18 1.38, H23 1.09
O11: P19 1.58, C26 1.39
C15: H13 1.09, O20 1.40, H21 1.09, H24 1.09
C18: C6 1.40, C10 1.38, H16 1.09
P19: O1 1.46, O2 1.57, O5 1.58, O11 1.58
O20: C6 1.35, C15 1.40
C26: C8 1.33, O11 1.39, H14 1.08

Double bonds: O1=P19, C8=C26
Aromatic bonds: C4:C6, C4:C9, C6:C18, C7:C9, C7:C10, C10:C18

SMILES: COc1ccc(/C=C/OP(=O)(O)O)cc1

Atoms in the order of the SMILES: C15, O20, C6, C4, C9, C7, C8, C26, O11, P19, O1, O2, O5, C10, C18

| atom | x (Å) | y (Å) | z (Å) |
| --- | --- | --- | --- |
| H1 | 1.02 | -1.70 | 0.44 |
| B2 | 1.01 | -2.32 | -1.38 |
| C3 | 0.19 | 3.93 | 2.01 |
| H4 | -0.36 | -1.29 | -2.85 |
| N5 | -0.35 | -0.21 | 0.33 |
| O6 | 1.38 | -2.43 | -0.08 |
| C7 | -0.87 | 0.82 | 0.85 |
| H8 | 0.84 | -0.26 | -2.03 |
| H9 | 0.43 | 0.75 | 2.52 |
| H10 | -1.24 | 1.20 | 2.89 |
| H11 | 1.14 | -3.18 | -3.12 |
| O12 | -2.10 | -0.70 | -1.09 |
| H13 | 0.43 | 4.96 | 1.93 |
| O14 | 1.45 | -3.29 | -2.22 |
| C15 | -0.08 | 2.76 | 2.11 |
| C16 | -0.91 | -0.65 | -0.92 |
| C17 | 0.13 | -1.09 | -1.90 |
| C18 | -0.42 | 1.34 | 2.18 |
| H19 | -1.68 | 1.36 | 0.34 |

Bonds of each atom but hydrogen, with their lengths:
B2: O6 1.36, O14 1.36, C17 1.60
C3: H13 1.06, C15 1.20
N5: C7 1.27, C16 1.44
O6: H1 0.97, B2 1.36
C7: N5 1.27, C18 1.50, H19 1.10
O12: C16 1.20
O14: B2 1.36, H11 0.96
C15: C3 1.20, C18 1.46
C16: N5 1.44, O12 1.20, C17 1.50
C17: B2 1.60, H4 1.09, H8 1.10, C16 1.50
C18: C7 1.50, H9 1.09, H10 1.09, C15 1.46

Double bonds: N5=C7, O12=C16
Triple bond: C3#C15

SMILES: C#CC/C=N/C(=O)CB(O)O

Atoms in the order of the SMILES: C3, C15, C18, C7, N5, C16, O12, C17, B2, O14, O6

| atom | x (Å) | y (Å) | z (Å) |
| --- | --- | --- | --- |
| H1 | -0.83 | 4.59 | 0.99 |
| H2 | 0.86 | -3.01 | 0.82 |
| H3 | 1.08 | 1.69 | -1.99 |
| C4 | 0.43 | 2.12 | 0.00 |
| C5 | 1.19 | 1.27 | -0.98 |
| C6 | -0.71 | 1.77 | 0.59 |
| C7 | -0.91 | 3.96 | 1.88 |
| C8 | 2.69 | 1.31 | -0.72 |
| H9 | -1.55 | 4.46 | 2.60 |
| C10 | -0.04 | -2.86 | -1.14 |
| O11 | 3.21 | 1.92 | 0.18 |
| C12 | 1.02 | -1.04 | 0.01 |
| C13 | 0.76 | -0.18 | -1.05 |
| H14 | 3.29 | 0.73 | -1.44 |
| O15 | -0.47 | -4.14 | -1.28 |
| H16 | 0.88 | 3.08 | 0.21 |
| H17 | -2.97 | 1.17 | 1.81 |
| C18 | -0.20 | -5.03 | -0.21 |
| H19 | 0.09 | 3.88 | 2.31 |
| C20 | 0.08 | -0.68 | -2.16 |
| H21 | 1.54 | -0.66 | 0.89 |
| C22 | 0.63 | -2.37 | -0.02 |
| H23 | -1.14 | 0.79 | 0.38 |
| H24 | -0.14 | -0.03 | -2.99 |
| H25 | -0.84 | -2.40 | -3.06 |
| H26 | -3.16 | 2.74 | 2.77 |
| H27 | 0.87 | -5.13 | -0.04 |
| C28 | -0.32 | -2.01 | -2.21 |
| C29 | -2.59 | 2.15 | 2.07 |
| C30 | -1.45 | 2.61 | 1.53 |
| H31 | -0.68 | -4.70 | 0.71 |
| H32 | -0.61 | -5.99 | -0.50 |

Bonds of each atom but hydrogen, with their lengths:
C4: C5 1.50, C6 1.33, H16 1.08
C5: H3 1.10, C4 1.50, C8 1.52, C13 1.51
C6: C4 1.33, H23 1.09, C30 1.46
C7: H1 1.09, H9 1.09, H19 1.09, C30 1.50
C8: C5 1.52, O11 1.21, H14 1.10
C10: O15 1.36, C22 1.39, C28 1.39
O11: C8 1.21
C12: C13 1.39, H21 1.09, C22 1.39
C13: C5 1.51, C12 1.39, C20 1.39
O15: C10 1.36, C18 1.42
C18: O15 1.42, H27 1.09, H31 1.09, H32 1.08
C20: C13 1.39, H24 1.08, C28 1.39
C22: H2 1.08, C10 1.39, C12 1.39
C28: C10 1.39, C20 1.39, H25 1.07
C29: H17 1.08, H26 1.08, C30 1.34
C30: C6 1.46, C7 1.50, C29 1.34

Double bonds: C4=C6, C8=O11, C29=C30
Aromatic bonds: C10:C22, C10:C28, C12:C13, C12:C22, C13:C20, C20:C28

SMILES: C=C(C)/C=C/[C@@H](C=O)c1ccc(OC)cc1

Atoms in the order of the SMILES: C29, C30, C7, C6, C4, C5, C8, O11, C13, C12, C22, C10, O15, C18, C28, C20

| atom | x (Å) | y (Å) | z (Å) |
| --- | --- | --- | --- |
| H1 | 1.38 | 0.61 | -0.59 |
| O2 | 0.25 | -0.19 | 1.44 |
| C3 | -0.38 | -0.20 | 0.34 |
| F4 | 0.43 | -0.68 | -1.78 |
| F5 | -0.29 | 1.34 | -1.40 |
| C6 | 0.37 | 0.30 | -0.85 |
| O7 | -0.37 | -0.62 | 2.53 |
| H8 | -1.40 | -0.55 | 0.31 |

Bonds of each atom but hydrogen, with their lengths:
O2: C3 1.27, O7 1.33
C3: O2 1.27, C6 1.49, H8 1.08
F4: C6 1.35
F5: C6 1.35
C6: H1 1.09, C3 1.49, F4 1.35, F5 1.35
O7: O2 1.33

Double bond: O2=C3

SMILES: [O-]/[O+]=C/C(F)F

Atoms in the order of the SMILES: O7, O2, C3, C6, F5, F4

| atom | x (Å) | y (Å) | z (Å) |
| --- | --- | --- | --- |
| N1 | 2.17 | 0.11 | 0.58 |
| H2 | 0.54 | -1.08 | 1.11 |
| C3 | 0.81 | -0.19 | 0.55 |
| H4 | 2.40 | 1.04 | 0.27 |
| O5 | -1.90 | -0.46 | -1.53 |
| H6 | -2.24 | 0.78 | 0.01 |
| H7 | 0.14 | 1.34 | -0.73 |
| H8 | -1.68 | -0.83 | 0.50 |
| C9 | -0.12 | 0.46 | -0.15 |
| H10 | -1.20 | -1.04 | -1.84 |
| C11 | -1.53 | -0.02 | -0.22 |
| H12 | 2.63 | -0.11 | 1.45 |

Bonds of each atom but hydrogen, with their lengths:
N1: C3 1.39, H4 1.01, H12 1.01
C3: N1 1.39, H2 1.09, C9 1.33
O5: H10 0.96, C11 1.43
C9: C3 1.33, H7 1.09, C11 1.49
C11: O5 1.43, H6 1.09, H8 1.09, C9 1.49

Double bond: C3=C9

SMILES: N/C=C/CO

Atoms in the order of the SMILES: N1, C3, C9, C11, O5

| atom | x (Å) | y (Å) | z (Å) |
| --- | --- | --- | --- |
| H1 | 2.11 | -0.91 | 1.77 |
| C2 | -2.51 | 2.36 | -1.97 |
| C3 | -0.48 | 1.52 | -1.60 |
| H4 | -2.13 | 0.84 | -0.36 |
| O5 | -0.92 | -1.53 | 1.99 |
| H6 | 1.79 | -2.19 | 0.65 |
| C7 | -1.62 | 2.90 | -2.84 |
| H8 | 0.79 | -3.58 | 2.50 |
| Cl9 | 3.08 | -3.36 | 2.97 |
| H10 | -1.71 | 3.63 | -3.63 |
| H11 | -3.56 | 2.57 | -1.92 |
| N12 | 1.03 | 0.03 | -0.34 |
| O13 | -0.15 | -0.29 | 0.36 |
| C14 | 0.04 | -1.21 | 1.36 |
| C15 | 0.77 | 0.90 | -1.25 |
| H16 | 1.64 | 1.19 | -1.83 |
| C17 | -1.77 | 1.45 | -1.16 |
| C18 | 1.43 | -1.74 | 1.57 |
| C19 | 1.43 | -2.73 | 2.71 |
| H20 | 1.11 | -2.27 | 3.64 |
| O21 | -0.38 | 2.41 | -2.63 |

Bonds of each atom but hydrogen, with their lengths:
C2: C7 1.36, H11 1.07, C17 1.43
C3: C15 1.44, C17 1.36, O21 1.36
O5: C14 1.19
C7: C2 1.36, H10 1.08, O21 1.35
Cl9: C19 1.79
N12: O13 1.41, C15 1.29
O13: N12 1.41, C14 1.37
C14: O5 1.19, O13 1.37, C18 1.50
C15: C3 1.44, N12 1.29, H16 1.09
C17: C2 1.43, C3 1.36, H4 1.07
C18: H1 1.09, H6 1.09, C14 1.50, C19 1.51
C19: H8 1.08, Cl9 1.79, C18 1.51, H20 1.09
O21: C3 1.36, C7 1.35

Double bonds: O5=C14, N12=C15
Aromatic bonds: C2:C7, C2:C17, C3:C17, C3:O21, C7:O21

SMILES: O=C(CCCl)O/N=C\c1ccco1

Atoms in the order of the SMILES: O5, C14, C18, C19, Cl9, O13, N12, C15, C3, C17, C2, C7, O21

| atom | x (Å) | y (Å) | z (Å) |
| --- | --- | --- | --- |
| C1 | -0.36 | -2.84 | 0.18 |
| O2 | 1.01 | 2.59 | 0.00 |
| C3 | 3.24 | 1.64 | -0.09 |
| C4 | -2.01 | -2.49 | 1.89 |
| H5 | 0.37 | -3.48 | -0.31 |
| C6 | -1.05 | -3.30 | 1.29 |
| O7 | 1.16 | 0.29 | -2.54 |
| H8 | -3.00 | -0.59 | 1.85 |
| C9 | -0.60 | -1.57 | -0.33 |
| H10 | 3.00 | 0.74 | -0.62 |
| H11 | -2.56 | -2.85 | 2.75 |
| C12 | -1.84 | 0.62 | -0.19 |
| H13 | -0.86 | -4.30 | 1.67 |
| H14 | -0.08 | -1.23 | -1.21 |
| C15 | -2.26 | -1.22 | 1.39 |
| C16 | -0.99 | 1.57 | -0.60 |
| C17 | -1.54 | -0.74 | 0.29 |
| H18 | -1.36 | 2.54 | -0.91 |
| H19 | 0.87 | 0.53 | -0.17 |
| C20 | 2.36 | 2.58 | 0.24 |
| H21 | 2.64 | 3.49 | 0.76 |
| O22 | 1.05 | 2.46 | -2.67 |
| N23 | 0.96 | 1.41 | -2.08 |
| C24 | 0.49 | 1.46 | -0.60 |
| H25 | 4.27 | 1.80 | 0.19 |
| H26 | -2.89 | 0.90 | -0.16 |

Bonds of each atom but hydrogen, with their lengths:
C1: H5 1.09, C6 1.39, C9 1.39
O2: C20 1.37, C24 1.38
C3: H10 1.07, C20 1.33, H25 1.08
C4: C6 1.39, H11 1.08, C15 1.39
C6: C1 1.39, C4 1.39, H13 1.09
O7: N23 1.23
C9: C1 1.39, H14 1.08, C17 1.40
C12: C16 1.34, C17 1.47, H26 1.09
C15: C4 1.39, H8 1.08, C17 1.40
C16: C12 1.34, H18 1.08, C24 1.48
C17: C9 1.40, C12 1.47, C15 1.40
C20: O2 1.37, C3 1.33, H21 1.08
O22: N23 1.21
N23: O7 1.23, O22 1.21, C24 1.55
C24: O2 1.38, C16 1.48, H19 1.09, N23 1.55

Double bonds: C3=C20, O7=N23, C12=C16
Aromatic bonds: C1:C6, C1:C9, C4:C6, C4:C15, C9:C17, C15:C17

SMILES: C=CO[C@@H](/C=C\c1ccccc1)[N+](=O)[O-]

Atoms in the order of the SMILES: C3, C20, O2, C24, C16, C12, C17, C15, C4, C6, C1, C9, N23, O7, O22